Isomers (calculated, gas phase, 298.15 K)

C13H11ClN2O3S (±4 kJ/mol):

isomer	relative enthalpy (kJ/mol)
C=Cc1cc(/C=N/O)c2cncc(Cl)c2c1S(C)(=O)=O	367
COC(=O)c1cc(C)cc(NC(=O)c2scnc2Cl)c1	0

C5H4N2O3 (±0.8 kJ/mol):

isomer	relative enthalpy (kJ/mol)
N#C[C@H](C=O)/C=C\[N+](=O)[O-]	4
N#C[C@H](C=O)/C=C/[N+](=O)[O-]	0